## Computed tautomeric equilibria (gas phase, 298.15 K, machine-learned potential, ±0.5 kcal/mol)

tautomer A: tautomer B; ΔH (A to B) (kcal/mol); ΔG (A to B) (kcal/mol)
CC(N=O)c1ccc(Cl)cc1: CC(=NO)c1ccc(Cl)cc1; -19.0; -18.9
C=Cc1cc(N(C)C)[nH]n1: C=Cc1cc(N(C)C)n[nH]1; -1.5; -1.8
C=Cc1cc(N(C)C)[nH]n1: CC=C1C=C(N(C)C)N=N1; 13.8; 13.5
CCc1nc(C#N)c[nH]1: CCc1ncc(C#N)[nH]1; 0.6; 0.5
CCc1nc(C#N)c[nH]1: CC=C1NC=C(C#N)N1; 27.6; 26.7
CC(=O)Nc1cncc(C)c1: CC(O)=Nc1cncc(C)c1; 11.0; 11.6
CC(=O)Nc1cncc(C)c1: C=C(O)Nc1cncc(C)c1; 24.5; 25.1
CC(=O)NC(c1nnns1)[Si](C)(C)C: CC(O)=NC(c1nnns1)[Si](C)(C)C; 11.3; 11.5
CC(=O)NC(c1nnns1)[Si](C)(C)C: C=C(O)NC(c1nnns1)[Si](C)(C)C; 24.6; 24.6
CC(=O)NCOC(=O)C(N)CN: CC(O)=NCOC(O)C(N)=CN; 30.7; 31.3
CC(=O)NCOC(=O)C(N)CN: CC(O)=NCOC(O)C(N)C=N; 31.4; 32.4
CC(=O)NCOC(=O)C(N)CN: CC(=O)NCOC(O)C(N)=CN; 19.4; 19.2
CC(=O)NCOC(=O)C(N)CN: CC(=O)NCOC(O)=C(N)CN; 21.7; 21.9
NCc1ccc2nc(S)[nH]c2c1: NCc1ccc2[nH]c(=S)[nH]c2c1; -8.7; -8.0
NCc1ccc2nc(S)[nH]c2c1: NCc1ccc2[nH]c(S)nc2c1; 0.3; 0.4
CC(C)(C)c1cccc(N)n1: CC(C)(C)c1cccc(=N)[nH]1; 16.5; 16.4